Geometry, calculated (gas phase, Å, at the energy minimum)

CSc1c[nH]c(F)n1, C4H5FN2S:

Rotational constants (GHz): 4.280, 1.047, 0.892

13
CSc1c[nH]c(F)n1 C4H5FN2S
N -0.0316 1.8753 -1.1395
S -0.0029 -1.9422 -0.3781
H -1.2829 0.3999 -2.1092
C -0.5320 0.6036 -1.3699
H 0.4966 -1.6015 1.9422
H -0.2973 -3.1582 1.6204
H -0.2806 2.7312 -1.5991
H -1.2646 -1.6683 1.6625
C 0.1261 -0.2074 -0.4908
C -0.3015 -2.0946 1.3955
F 1.4962 2.7958 0.3145
N 1.0123 0.5301 0.2903
C 0.8621 1.7362 -0.1389

CCC/C=N\CO, C5H11NO:

Rotational constants (GHz): 5.020, 1.306, 1.167

18
CCC/C=N\CO C5H11NO
N 1.7389 -0.3068 -0.3873
H -1.0076 -0.3732 2.2989
H 3.1197 0.4666 -1.9519
C -1.3730 -0.2024 1.2837
H 1.0266 -0.9126 -2.2509
H -1.8792 1.8695 1.6766
H -1.7304 1.4762 -0.0337
H 1.3275 -0.9865 1.4518
C 1.2844 0.0122 -1.7238
C -0.5488 -1.0460 0.3081
C -1.3137 1.2826 0.9552
H -0.2858 1.6460 0.9596
O 2.3055 0.6941 -2.4078
C 0.9186 -0.7691 0.4649
H -2.4073 -0.5467 1.2636
H -0.7091 -2.1061 0.5197
H 0.4115 0.6677 -1.7123
H -0.8781 -0.8653 -0.7144

Cc1ccc(CO)s1, C6H8OS:

Rotational constants (GHz): 4.105, 1.138, 0.946

16
Cc1ccc(CO)s1 C6H8OS
H 2.9204 -1.1401 0.2191
H -2.7842 2.1389 -0.0892
C 1.0630 0.7518 -0.0583
H -0.2373 2.5385 -0.2579
H -3.2875 0.5160 -0.5631
H 2.0370 1.1987 -0.1962
S -0.7824 -0.9602 0.3424
O 1.8348 -2.6290 -0.7523
C 1.9465 -1.6360 0.2575
C -2.6949 1.0823 0.1541
H 1.7539 -2.1779 -1.5956
H 1.8841 -2.1780 1.1993
C -0.1633 1.4747 -0.0871
H -3.1254 0.9231 1.1421
C -1.2559 0.6811 0.1156
C 0.8913 -0.5838 0.1696

N#CC/N=C\C[N+](=O)[O-], C4H5N3O2:

Rotational constants (GHz): 3.240, 0.896, 0.819

14
N#CC/N=C\C[N+](=O)[O-] C4H5N3O2
C 0.7012 0.3654 0.5054
H -2.5092 -1.0367 -1.3354
H 1.5013 -0.2363 -1.4579
H 0.9062 -0.4307 1.2203
N 1.8722 1.2897 0.5560
H -2.0409 0.4447 -0.5116
C 0.5774 -0.1939 -0.8891
N -0.4759 -0.6225 -1.4518
N -1.5675 -1.8754 1.5615
C -1.6786 -1.3149 0.5566
H -0.1647 0.9365 0.8235
O 1.6606 2.4502 0.8640
O 2.9579 0.8095 0.2735
C -1.7400 -0.5856 -0.7150

C=CCOC(=O)c1cccc(N)c1, C10H11NO2:

Rotational constants (GHz): 2.225, 0.358, 0.312

24
C=CCOC(=O)c1cccc(N)c1 C10H11NO2
C 0.4914 1.9752 -1.9426
C 2.9569 -2.5795 2.9798
H -2.6277 0.0332 -0.7743
C -0.5144 -0.5932 0.6376
N -3.0986 1.7329 -2.7824
C -1.7641 0.5865 -1.1185
C 2.1485 -1.5287 2.8668
H -3.0384 2.0606 -3.7318
O 0.6982 -0.6835 1.2086
H 0.5562 -2.6208 1.9346
C -0.5439 0.3872 -0.4801
C -0.7225 2.1793 -2.5841
H 2.4656 -0.5521 3.2118
C 0.5955 1.0798 -0.8849
H -0.7911 2.8843 -3.4027
H 0.0150 -1.3517 3.0347
O -1.4647 -1.2430 1.0009
C -1.8655 1.4845 -2.1786
H 1.5362 0.9156 -0.3839
H 1.3640 2.5201 -2.2739
H 3.9365 -2.4912 3.4250
H 2.6530 -3.5580 2.6323
H -3.7611 0.9809 -2.6942
C 0.7750 -1.6186 2.3001